Effects of one substituent (computed, isolated molecules, 298.15 K, ±2 kJ/mol)

Bond dissociation enthalpy

substituent: molecule, product, bond dissociation enthalpy (kJ/mol)
tert-butyl: CC(C)(C)CNCS(C)(=O)=O, CC(C)(C)C[NH] + [CH2]S(C)(=O)=O, 358.8
ethyl: CCCNCS(C)(=O)=O, CCC[NH] + [CH2]S(C)(=O)=O, 359.9
H: CNCS(C)(=O)=O, C[NH] + [CH2]S(C)(=O)=O, 360.7
methyl: CCNCS(C)(=O)=O, CC[NH] + [CH2]S(C)(=O)=O, 361.3
trifluoromethyl: CS(=O)(=O)CNCC(F)(F)F, [CH2]S(C)(=O)=O + [NH]CC(F)(F)F, 362.8
carbamoyl: CS(=O)(=O)CNCC(N)=O, [CH2]S(C)(=O)=O + [NH]CC(N)=O, 363.1
methylsulfonyl: CS(=O)(=O)CNCS(C)(=O)=O, [CH2]S(C)(=O)=O + CS(=O)(=O)C[NH], 363.7
aminomethyl: CS(=O)(=O)CNCCN, [CH2]S(C)(=O)=O + [NH]CCN, 363.7
vinyl: C=CCNCS(C)(=O)=O, C=CC[NH] + [CH2]S(C)(=O)=O, 364.0
ethynyl: C#CCNCS(C)(=O)=O, C#CC[NH] + [CH2]S(C)(=O)=O, 365.7
benzyl: CS(=O)(=O)CNCCc1ccccc1, [CH2]S(C)(=O)=O + [NH]CCc1ccccc1, 365.8
carboxy: CS(=O)(=O)CNCC(=O)O, [CH2]S(C)(=O)=O + [NH]CC(=O)O, 366.3
formyl: CS(=O)(=O)CNCC=O, [CH2]S(C)(=O)=O + [NH]CC=O, 366.8
cyano: CS(=O)(=O)CNCC#N, [CH2]S(C)(=O)=O + N#CC[NH], 367.0
dimethylamino: CN(C)CNCS(C)(=O)=O, CN(C)C[NH] + [CH2]S(C)(=O)=O, 367.4
methoxycarbonyl: COC(=O)CNCS(C)(=O)=O, COC(=O)C[NH] + [CH2]S(C)(=O)=O, 367.9
fluoro: CS(=O)(=O)CNCF, [CH2]S(C)(=O)=O + [NH]CF, 370.6
chloro: CS(=O)(=O)CNCCl, [CH2]S(C)(=O)=O + [NH]CCl, 371.8
acetamido: CC(=O)NCNCS(C)(=O)=O, CC(=O)NC[NH] + [CH2]S(C)(=O)=O, 375.8
acetoxy: CC(=O)OCNCS(C)(=O)=O, CC(=O)OC[NH] + [CH2]S(C)(=O)=O, 377.4

Deprotonation enthalpy

substituent: molecule, product, deprotonation enthalpy (kJ/mol)
methylsulfonyl: CCc1ccc2c(S(C)(=O)=O)c[nH]c2c1, CCc1ccc2c(S(C)(=O)=O)c[n-]c2c1, 1389.4
cyano: CCc1ccc2c(C#N)c[nH]c2c1, CCc1ccc2c(C#N)c[n-]c2c1, 1391.9
carboxy: CCc1ccc2c(C(=O)O)c[nH]c2c1, CCc1ccc2c(C(=O)O)c[n-]c2c1, 1409.0
acetyl: CCc1ccc2c(C(C)=O)c[nH]c2c1, CCc1ccc2c(C(C)=O)c[n-]c2c1, 1409.7
trifluoromethyl: CCc1ccc2c(C(F)(F)F)c[nH]c2c1, CCc1ccc2c(C(F)(F)F)c[n-]c2c1, 1413.2
methoxycarbonyl: CCc1ccc2c(C(=O)OC)c[nH]c2c1, CCc1ccc2c(C(=O)OC)c[n-]c2c1, 1415.3
acetamido: CCc1ccc2c(NC(C)=O)c[nH]c2c1, CCc1ccc2c(NC(C)=O)c[n-]c2c1, 1428.5
bromo: CCc1ccc2c(Br)c[nH]c2c1, CCc1ccc2c(Br)c[n-]c2c1, 1429.4
chloro: CCc1ccc2c(Cl)c[nH]c2c1, CCc1ccc2c(Cl)c[n-]c2c1, 1433.2
mercapto: CCc1ccc2c(S)c[nH]c2c1, CCc1ccc2c(S)c[n-]c2c1, 1434.3
phenyl: CCc1ccc2c(-c3ccccc3)c[nH]c2c1, CCc1ccc2c(-c3ccccc3)c[n-]c2c1, 1435.6
acetoxy: CCc1ccc2c(OC(C)=O)c[nH]c2c1, CCc1ccc2c(OC(C)=O)c[n-]c2c1, 1437.4
aminomethyl: CCc1ccc2c(CN)c[nH]c2c1, CCc1ccc2c(CN)c[n-]c2c1, 1452.6
benzyl: CCc1ccc2c(Cc3ccccc3)c[nH]c2c1, CCc1ccc2c(Cc3ccccc3)c[n-]c2c1, 1453.3
cyclopropyl: CCc1ccc2c(C3CC3)c[nH]c2c1, CCc1ccc2c(C3CC3)c[n-]c2c1, 1462.2
isopropyl: CCc1ccc2c(C(C)C)c[nH]c2c1, CCc1ccc2c(C(C)C)c[n-]c2c1, 1464.7
dimethylamino: CCc1ccc2c(N(C)C)c[nH]c2c1, CCc1ccc2c(N(C)C)c[n-]c2c1, 1465.6
methoxy: CCc1ccc2c(OC)c[nH]c2c1, CCc1ccc2c(OC)c[n-]c2c1, 1466.3
methyl: CCc1ccc2c(C)c[nH]c2c1, CCc1ccc2c(C)c[n-]c2c1, 1469.0
amino: CCc1ccc2c(N)c[nH]c2c1, CCc1ccc2c(N)c[n-]c2c1, 1471.4